Conformers (calculated, gas phase, atoms numbered as in the SMILES, hydrogens last, from a machine-learned potential, ±0.004 eV)

**CO[C@@H]1CC[C@H](F)c2cc3c(c(N)c21)C[C@H](S)NC3**

{"conformer": "1", "shape": "C1-O2-C3-C4 77°; C11-C12-N13-H30 -23°; C15-C16-S17-H35 170°; hydrogen bond N13-H···O2 1.99 Å", "delta_e_ev": 0.000}
{"conformer": "2", "shape": "C1-O2-C3-C4 -67°; C11-C12-N13-H30 -22°; C15-C16-S17-H35 -45°; hydrogen bond N13-H···O2 1.96 Å", "delta_e_ev": 0.000}
{"conformer": "3", "shape": "C1-O2-C3-C4 -77°; C11-C12-N13-H30 -143°; C15-C16-S17-H35 -62°; hydrogen bond N13-H···O2 2.16 Å", "delta_e_ev": 0.019}
{"conformer": "4", "shape": "C1-O2-C3-C4 -67°; C11-C12-N13-H30 -151°; C15-C16-S17-H35 173°; hydrogen bond N13-H···O2 1.96 Å", "delta_e_ev": 0.043}
{"conformer": "5", "shape": "C1-O2-C3-C4 66°; C11-C12-N13-H30 -151°; C15-C16-S17-H35 179°; hydrogen bond N13-H···O2 2.03 Å", "delta_e_ev": 0.048}

**C[C@@H](CNC(=O)n1cnnc1)c1cccc(N)c1**

{"conformer": "1", "shape": "C1-C2-C3-N4 -180°; C2-C3-N4-C5 81°; C3-N4-C5-O6 19°; N4-C5-N7-C8 21°; C1-C2-C12-C13 -41°", "delta_e_ev": 0.000}
{"conformer": "2", "shape": "C1-C2-C3-N4 -180°; C2-C3-N4-C5 82°; C3-N4-C5-O6 12°; N4-C5-N7-C8 177°; C1-C2-C12-C13 -51°", "delta_e_ev": 0.013}
{"conformer": "3", "shape": "C1-C2-C3-N4 179°; C2-C3-N4-C5 81°; C3-N4-C5-O6 12°; N4-C5-N7-C8 175°; C1-C2-C12-C13 130°", "delta_e_ev": 0.018}
{"conformer": "4", "shape": "C1-C2-C3-N4 177°; C2-C3-N4-C5 138°; C3-N4-C5-O6 2°; N4-C5-N7-C8 -172°; C1-C2-C12-C13 127°", "delta_e_ev": 0.028}
{"conformer": "5", "shape": "C1-C2-C3-N4 178°; C2-C3-N4-C5 156°; C3-N4-C5-O6 -4°; N4-C5-N7-C8 -172°; C1-C2-C12-C13 129°", "delta_e_ev": 0.028}